(LiI)6 clusters (machine-learned potential, ±0.05 eV), computed

| isomer | shape | neighbours per atom | relative energy (eV) |
| --- | --- | --- | --- |
| A | round | 3.0 | 0.0 |
| B | compact | 3.3 | 0.1 |
| C | round | 3.0 | 0.2 |
| D | round | 3.0 | 0.5 |
| E | long | 2.8 | 0.5 |

Isomer A (Å):
12
Li6I6
Li     -0.686     -0.061      6.085
I      -1.870      2.260      6.656
Li      2.281      1.475      3.660
I       1.715      4.103      8.135
Li      0.185      1.935      8.404
I       0.761     -0.700      3.940
I       4.347      1.143      5.395
Li      3.152      3.451      5.986
I       1.593      4.046      3.846
Li      0.030      4.015      6.008
I       0.880     -0.632      8.234
Li      2.440     -0.591      6.073

Neighbours:
I: 6 with 3 Li
Li: 6 with 3 I

Isomer B (Å):
atom,x,y,z
I,0.164,1.756,1.272
Li,1.620,-1.874,-1.215
I,2.771,-1.573,1.172
Li,-0.866,0.472,-1.142
I,1.556,0.460,-2.512
Li,-3.109,-1.444,0.575
I,-3.552,0.927,-0.569
I,-0.946,-2.407,-0.671
Li,-2.396,1.216,1.820
I,-2.341,-1.118,3.108
Li,2.324,0.794,0.021
Li,0.083,-1.124,1.742

Neighbours:
I: 4 with 3 Li, 2 with 4 Li
Li: 4 with 3 I, 2 with 4 I

Isomer C (Å):
Li (-0.49, -2.30, 0.62); Li (2.19, 0.28, 0.46); I (1.97, 2.14, 2.34); Li (0.56, 3.14, 0.33); Li (-0.64, 1.35, 2.65); I (-1.87, -1.62, -1.65); Li (0.70, -1.18, -2.10); I (-1.18, -1.16, 2.83); I (2.13, -2.31, -0.18); I (-2.02, 2.87, 0.84); Li (-1.56, 0.91, -0.89); I (1.06, 1.52, -1.83)

Neighbours:
I: 4 with 3 Li, 1 with 2 Li, 1 with 4 Li
Li: 6 with 3 I

* * *

(NaBr)4 clusters (±0.5 kcal/mol)

| isomer | shape | neighbours per atom | relative energy (kcal/mol) |
| --- | --- | --- | --- |
| A | round | 3.0 | 0 |
| B | flat | 2.5 | 18 |
| C | long | 2.8 | 21 |
| D | compact | 2.5 | 22 |

Isomer A (Å):
atom,x,y,z
Na,0.880,-0.161,-0.439
Br,-1.444,-0.830,-1.814
Br,-0.891,-4.576,0.097
Na,1.344,-3.317,1.171
Br,2.466,-2.327,-1.174
Na,0.001,-3.185,-2.139
Br,0.143,-0.993,2.110
Na,-1.952,-2.062,0.627

Neighbours:
Br: 4 with 3 Na
Na: 4 with 3 Br

Isomer B (Å):
8
Na4Br4
Na     -0.001      0.350      0.414
Br     -0.010     -0.188      3.058
Na     -0.016      0.228      5.781
Br     -0.010     -0.061      8.474
Br     -0.008      2.979      0.262
Na     -0.012      2.691      2.955
Br     -0.012      3.107      5.679
Na     -0.003      2.569      8.323

Neighbours:
Br: 2 with 3 Na, 2 with 2 Na
Na: 2 with 2 Br, 2 with 3 Br

Isomer C (Å):
Br (-2.49, 0.83, -1.01); Br (1.44, 2.42, -1.81); Br (-0.91, 1.50, 2.94); Na (0.74, -0.52, 3.48); Na (-0.96, 2.08, -2.83); Na (0.22, 1.09, 0.23); Br (0.22, -1.74, 1.17); Na (-2.26, -0.43, 1.39)

Neighbours:
Br: 3 with 3 Na, 1 with 2 Na
Na: 2 with 2 Br, 1 with 4 Br, 1 with 3 Br

* * *

(SnO2)4 clusters (±0.05 eV)

| isomer | shape | neighbours per atom | relative energy (eV) |
| --- | --- | --- | --- |
| A | long | 2.7 | 0.0 |
| B | flattened | 2.8 | 0.1 |
| C | long | 2.3 | 0.1 |
| D | long | 2.7 | 0.2 |
| E | compact | 2.7 | 0.3 |
| F | long | 2.3 | 0.4 |
| G | flattened | 2.8 | 0.5 |

Isomer A (Å):
atom,x,y,z
Sn,0.093,0.577,1.279
O,0.727,-0.258,-0.319
O,-0.482,2.461,0.695
O,-1.763,-0.035,0.648
Sn,-1.085,-0.591,-1.294
O,-1.318,-2.051,-2.363
O,-0.927,4.479,3.707
Sn,-2.339,1.850,0.065
Sn,-1.158,3.020,2.636
O,-0.180,1.228,3.055
O,-2.971,2.687,1.663
O,-2.063,1.202,-1.712

Neighbours:
O: 4 with 2 Sn, 2 with 3 Sn, 2 with 1 Sn
Sn: 4 with 4 O

Isomer B (Å):
12
Sn4O8
O      -2.028      0.643     -1.674
O       0.764      1.750     -2.990
O      -0.572      0.802      0.710
Sn     -1.979     -0.515      0.050
Sn     -0.774      2.060     -0.909
O       0.676      0.775     -1.901
O      -1.832      3.121      0.295
Sn     -0.787     -0.718     -2.785
Sn     -2.011      1.927      1.980
O       0.168      2.952     -2.417
O      -3.149      0.209      1.359
O      -1.170     -1.840     -1.073

Neighbours:
O: 3 with 2 Sn, 2 with 3 Sn, 1 with 2 O, 1 with 1 O and 2 Sn, 1 with 1 O and 1 Sn
Sn: 2 with 3 O, 1 with 4 O, 1 with 5 O

Isomer C (Å):
O -3.128 1.792 0.063
Sn 0.395 -1.206 -0.934
Sn -1.772 0.644 -0.324
O -1.520 -1.317 -0.486
O 0.155 0.744 -0.779
O 1.788 -2.180 0.068
O 1.167 -2.049 -2.542
Sn 4.759 -4.830 -2.168
Sn 2.565 -3.016 -1.541
O 2.834 -4.961 -1.706
O 4.479 -2.874 -1.992
O 6.122 -5.963 -2.570

Neighbours:
O: 6 with 2 Sn, 2 with 1 Sn
Sn: 2 with 4 O, 2 with 3 O